**Computed bond lengths and angles (isolated molecules, atoms numbered as in the SMILES, hydrogens last)**

**CN(/C=C\[Si](C)(C)C)CCc1ccccc1**

bond: length (Å)
- C1-N2: 1.442
- N2-C3: 1.364
- C3=C4: 1.357
- C4-Si5: 1.857
- Si5-C6: 1.875
- Si5-C7: 1.872
- Si5-C8: 1.877
- N2-C9: 1.448
- C9-C10: 1.534
- C10-C11: 1.502
- C11:C12: 1.396
- C12:C13: 1.390
- C13:C14: 1.391
- C14:C15: 1.390
- C15:C16: 1.391
- C16:C11: 1.394

angle: value (degrees)
- C1-N2-C3: 120.6
- C1-N2-C9: 119.9
- C3-N2-C9: 118.2
- N2-C3-C4: 130.4
- C3-C4-Si5: 138.9
- C4-Si5-C6: 112.9
- C4-Si5-C7: 104.0
- C4-Si5-C8: 116.7
- C6-Si5-C7: 107.6
- C6-Si5-C8: 108.2
- C7-Si5-C8: 106.9
- N2-C9-C10: 114.2
- C9-C10-C11: 112.4
- C10-C11-C12: 120.7

**CN(/C=C/[Si](C)(C)C)COC(F)(F)F**

bond: length (Å)
- C1-N2: 1.446
- N2-C3: 1.387
- C3=C4: 1.344
- C4-Si5: 1.851
- Si5-C6: 1.869
- Si5-C7: 1.870
- Si5-C8: 1.870
- N2-C9: 1.406
- C9-O10: 1.464
- O10-C11: 1.336
- C11-F12: 1.323
- C11-F13: 1.337
- C11-F14: 1.342

angle: value (degrees)
- C1-N2-C3: 118.8
- C1-N2-C9: 118.0
- C3-N2-C9: 119.3
- N2-C3-C4: 126.8
- C3-C4-Si5: 122.1
- C4-Si5-C6: 109.2
- C4-Si5-C7: 109.4
- C4-Si5-C8: 110.4
- C6-Si5-C7: 109.6
- C6-Si5-C8: 108.7
- C7-Si5-C8: 109.5
- N2-C9-O10: 115.5
- C9-O10-C11: 117.3
- O10-C11-F12: 108.6

**CN(/C=C/[Si](C)(C)C)CS**

bond: length (Å)
- C1-N2: 1.450
- N2-C3: 1.382
- C3=C4: 1.349
- C4-Si5: 1.849
- Si5-C6: 1.870
- Si5-C7: 1.871
- Si5-C8: 1.870
- N2-C9: 1.427
- C9-S10: 1.840

angle: value (degrees)
- C1-N2-C3: 117.5
- C1-N2-C9: 115.7
- C3-N2-C9: 118.4
- N2-C3-C4: 128.1
- C3-C4-Si5: 122.7
- C4-Si5-C6: 109.6
- C4-Si5-C7: 110.1
- C4-Si5-C8: 109.7
- C6-Si5-C7: 109.5
- C6-Si5-C8: 109.5
- C7-Si5-C8: 108.4
- N2-C9-S10: 115.5

**CN(/C=C/[Si](C)(C)C)C[S@](C)=O**

bond: length (Å)
- C1-N2: 1.449
- N2-C3: 1.375
- C3=C4: 1.349
- C4-Si5: 1.847
- Si5-C6: 1.872
- Si5-C7: 1.870
- Si5-C8: 1.870
- N2-C9: 1.421
- C9-S10: 1.845
- S10-C11: 1.793
- S10=O12: 1.485

angle: value (degrees)
- C1-N2-C3: 119.2
- C1-N2-C9: 119.4
- C3-N2-C9: 120.1
- N2-C3-C4: 126.8
- C3-C4-Si5: 122.8
- C4-Si5-C6: 109.5
- C4-Si5-C7: 110.6
- C4-Si5-C8: 109.6
- C6-Si5-C7: 109.3
- C6-Si5-C8: 109.4
- C7-Si5-C8: 108.4
- N2-C9-S10: 116.0
- C9-S10-C11: 97.1
- C9-S10-O12: 106.0

**CN(/C=C\[Si](C)(C)C)C[S@](C)=O**

bond: length (Å)
- C1-N2: 1.444
- N2-C3: 1.376
- C3=C4: 1.352
- C4-Si5: 1.862
- Si5-C6: 1.870
- Si5-C7: 1.875
- Si5-C8: 1.874
- N2-C9: 1.424
- C9-S10: 1.841
- S10-C11: 1.793
- S10=O12: 1.484

angle: value (degrees)
- C1-N2-C3: 121.4
- C1-N2-C9: 118.1
- C3-N2-C9: 119.6
- N2-C3-C4: 129.4
- C3-C4-Si5: 136.8
- C4-Si5-C6: 104.2
- C4-Si5-C7: 116.6
- C4-Si5-C8: 110.9
- C6-Si5-C7: 107.3
- C6-Si5-C8: 108.2
- C7-Si5-C8: 109.1
- N2-C9-S10: 114.4
- C9-S10-C11: 96.5
- C9-S10-O12: 105.1

**CN(/C=C/[Si](C)(C)C)Cc1ccc(C#N)cc1**

bond: length (Å)
- C1-N2: 1.444
- N2-C3: 1.377
- C3=C4: 1.350
- C4-Si5: 1.848
- Si5-C6: 1.871
- Si5-C7: 1.871
- Si5-C8: 1.871
- N2-C9: 1.445
- C9-C10: 1.515
- C10:C11: 1.396
- C11:C12: 1.387
- C12:C13: 1.396
- C13-C14: 1.434
- C14#N15: 1.158
- C13:C16: 1.395
- C16:C17: 1.388
- C17:C10: 1.394

angle: value (degrees)
- C1-N2-C3: 118.5
- C1-N2-C9: 116.6
- C3-N2-C9: 118.7
- N2-C3-C4: 127.4
- C3-C4-Si5: 122.5
- C4-Si5-C6: 109.7
- C4-Si5-C7: 109.5
- C4-Si5-C8: 110.5
- C6-Si5-C7: 109.4
- C6-Si5-C8: 108.4
- C7-Si5-C8: 109.3
- N2-C9-C10: 114.6
- C9-C10-C11: 120.8
- C9-C10-C17: 120.1